Electron affinities of radicals (computed, gas phase, 298.15 K, ±3 kJ/mol)

radical: anion | electron affinity (kJ/mol)
CSc1nc2ccc(C[NH])cc2[nH]1: CSc1nc2ccc(C[NH-])cc2[nH]1 | 108
[CH2]C(=O)Nc1cccc(C(=O)NCCl)c1: [CH2-]C(=O)Nc1cccc(C(=O)NCCl)c1 | 224
CN(C)c1cc([O])on1: CN(C)c1cc([O-])on1 | 245
CC(=O)[CH]C(O)C(O)Cc1ccc(C)cc1: CC(=O)[CH-]C(O)C(O)Cc1ccc(C)cc1 | 245
[CH2]C(=O)CC(O)C(O)Cc1ccc(C)cc1: [CH2-]C(=O)CC(O)C(O)Cc1ccc(C)cc1 | 246
CC(=O)CC([O])C(O)Cc1ccc(C)cc1: CC(=O)CC([O-])C(O)Cc1ccc(C)cc1 | 281
CC(=O)CC(O)C([O])Cc1ccc(C)cc1: CC(=O)CC(O)C([O-])Cc1ccc(C)cc1 | 286
CSC1=Nc2ccc(CN)cc2[N]1: CSc1nc2ccc(CN)cc2[n-]1 | 295
CC(=O)[N]c1cccc(C(=O)NCCl)c1: CC(=O)[N-]c1cccc(C(=O)NCCl)c1 | 304
CC(=O)Nc1cccc(C(=O)[N]CCl)c1: CC(=O)Nc1cccc(C(=O)[N-]CCl)c1 | 347